# Geometry and vibrations of C[S@@](=O)C[P@H]O, C2H7O2PS, calculated (isolated molecules, Å, at the energy minimum)

Harmonic vibrations (cm^-1): 72, 166, 197, 228, 263, 306, 366, 390, 632, 698, 712, 734, 774, 868, 917, 951, 960, 998, 1053, 1115, 1183, 1233, 1334, 1404, 1453, 1473, 2315, 3042, 3043, 3114, 3151, 3159, 3533
Zero-point energy: 250.2 kJ/mol
Entropy at 298.15 K (vibrations below 60 cm^-1 counted as 60): 362.0 J/(mol K)
Rotational constants (GHz): 4.824, 1.506, 1.294

13
C[S@@](=O)C[P@H]O
C -0.2767 1.5843 1.2681
S 0.7305 0.6449 0.1217
O 1.3325 -0.4627 0.9268
C -0.5965 -0.0926 -0.8412
P -0.0087 -1.6046 -1.7494
O 0.4212 -2.5662 -0.5200
H 0.3991 2.0765 1.9628
H -0.9299 0.8954 1.7996
H -0.8500 2.3249 0.7129
H -0.9470 0.6539 -1.5569
H -1.4144 -0.3822 -0.1792
H 1.2362 -1.0108 -2.1077
H 0.9037 -2.0609 0.1624